**Conformers (calculated, gas phase, atoms numbered as in the SMILES, hydrogens last, ±0.1 kcal/mol)**

C[S@@](=O)[C@H]1C[C@H]1Cc1ccccc1

conformer: shape | relative energy (kcal/mol)
- 1: C1-S2-C4-C5 89°; C5-C6-C7-C8 172°; C6-C7-C8-C9 106° | 0.00
- 2: C1-S2-C4-C5 -157°; C5-C6-C7-C8 153°; C6-C7-C8-C9 57° | 0.20
- 3: C1-S2-C4-C5 91°; C5-C6-C7-C8 -85°; C6-C7-C8-C9 -80° | 0.67
- 4: C1-S2-C4-C5 94°; C5-C6-C7-C8 -94°; C6-C7-C8-C9 -134° | 1.12

O=C1C[C@@H](C(F)(F)F)CN1O

- 1: C3-C4-C5-F6 -62°; C9-N10-O11-H17 150°; hydrogen bond O11-H···O1 2.08 Å | 0.00
- 2: C3-C4-C5-F6 180°; C9-N10-O11-H17 -155°; hydrogen bond O11-H···O1 2.09 Å | 0.65

O=C(N[C@@H]1CCC[C@@H]2NC[C@@H]3CCCC[C@H]3[C@H]21)c1ccoc1

- 1: O1-C2-N3-C4 -5°; C2-N3-C4-C5 -90°; O1-C2-C18-C19 179° | 0.00
- 2: O1-C2-N3-C4 -3°; C2-N3-C4-C5 -109°; O1-C2-C18-C19 -6° | 3.11
- 3: O1-C2-N3-C4 1°; C2-N3-C4-C5 -87°; O1-C2-C18-C19 -178° | 4.26
- 4: O1-C2-N3-C4 -5°; C2-N3-C4-C5 69°; O1-C2-C18-C19 176° | 4.33
- 5: O1-C2-N3-C4 151°; C2-N3-C4-C5 -63°; O1-C2-C18-C19 146° | 4.36

O=C(N[C@@H]1CCC[C@@H]2NC[C@H]3CCCC[C@@H]3[C@@H]21)c1ccoc1

- 1: O1-C2-N3-C4 7°; C2-N3-C4-C5 -111°; O1-C2-C18-C19 -176°; hydrogen bond N3-H···N9 2.12 Å | 0.00
- 2: O1-C2-N3-C4 7°; C2-N3-C4-C5 -112°; O1-C2-C18-C19 4°; hydrogen bond N3-H···N9 2.11 Å | 0.40
- 3: O1-C2-N3-C4 8°; C2-N3-C4-C5 -114°; O1-C2-C18-C19 -1°; hydrogen bond N3-H···N9 2.11 Å | 0.42
- 4: O1-C2-N3-C4 2°; C2-N3-C4-C5 -84°; O1-C2-C18-C19 -177°; hydrogen bond N3-H···N9 2.04 Å | 5.94
- 5: O1-C2-N3-C4 153°; C2-N3-C4-C5 -64°; O1-C2-C18-C19 -29°; hydrogen bond N3-H···N9 2.12 Å | 6.72

O=C(N[C@@H]1CCC[C@@H]2NC[C@H]3CCCC[C@H]3[C@@H]21)c1ccoc1

- 1: O1-C2-N3-C4 -8°; C2-N3-C4-C5 -138°; O1-C2-C18-C19 18°; N3 on C4 axial; N9 on C8 axial; C16 on C17 equatorial; C7 on C8 equatorial; C12 on C11 equatorial; C15 on C16 axial; C4 on C17 axial; C10 on C11 axial; C17 on C16 equatorial | 0.00
- 2: O1-C2-N3-C4 -4°; C2-N3-C4-C5 -81°; O1-C2-C18-C19 -174°; N3 on C4 axial; N9 on C8 axial; C16 on C17 equatorial; C7 on C8 equatorial; C12 on C11 equatorial; C15 on C16 axial; C4 on C17 axial; C10 on C11 axial; C17 on C16 equatorial | 0.72
- 3: O1-C2-N3-C4 1°; C2-N3-C4-C5 -80°; O1-C2-C18-C19 -180°; hydrogen bond N3-H···N9 2.05 Å | 2.87
- 4: O1-C2-N3-C4 -7°; C2-N3-C4-C5 -138°; O1-C2-C18-C19 -176° | 3.48

Cc1ccc(CC(=O)/C=C/C2CCC2)cc1

- 1: C4-C5-C6-C7 -130°; C5-C6-C7-O8 -104°; C6-C7-C9-C10 0°; C9-C10-C11-C12 126° | 0.00
- 2: C4-C5-C6-C7 128°; C5-C6-C7-O8 101°; C6-C7-C9-C10 1°; C9-C10-C11-C12 130° | 0.00
- 3: C4-C5-C6-C7 133°; C5-C6-C7-O8 107°; C6-C7-C9-C10 1°; C9-C10-C11-C12 133° | 0.07
- 4: C4-C5-C6-C7 128°; C5-C6-C7-O8 102°; C6-C7-C9-C10 0°; C9-C10-C11-C12 -9° | 0.30
- 5: C4-C5-C6-C7 -61°; C5-C6-C7-O8 114°; C6-C7-C9-C10 177°; C9-C10-C11-C12 124° | 0.34